Electron affinities of radicals, calculated (gas phase, 298.15 K, ±2 kJ/mol):

radical                      anion                         electron affinity (kJ/mol)
COC(=O)c1cccc(C=C[CH]C#N)c1  COC(=O)c1cccc(C=C[CH-]C#N)c1  210
[CH2]C(=O)C1CCCC(CC)N1       [CH2-]C(=O)C1CCCC(CC)N1       195
CCC1CCCC(C(C)=O)[N]1         CCC1CCCC(C(C)=O)[N-]1         140
[NH]C(=O)c1cc(N)ccn1         [NH-]C(=O)c1cc(N)ccn1         274
[NH]c1ccnc(C(N)=O)c1         [NH-]c1ccnc(C(N)=O)c1         249
CN(C)C[N]C(=O)NCC#N          CN(C)C[N-]C(=O)NCC#N          297
CN(C)CNC(=O)[N]CC#N          CN(C)CNC(=O)[N-]CC#N          306
CN(C)CNC(=O)N[CH]C#N         CN(C)CNC(=O)N[CH-]C#N         182
[O]C(=O)c1cc2ccc(CO)cc2o1    O=C([O-])c1cc2ccc(CO)cc2o1    383
[O]Cc1ccc2cc(C(=O)O)oc2c1    O=C(O)c1cc2ccc(C[O-])cc2o1    242
CC(C)N1CCC(C[NH])CC1=O       CC(C)N1CCC(C[NH-])CC1=O       106
CC(C)N1CCC(CN)[CH]C1=O       CC(C)N1CCC(CN)[CH-]C1=O       152